**Conformers of C#CC[C@H](c1nnns1)[C@H]1CC[C@H]2NCS[C@@]21C(C)=O, calculated (isolated molecules, atoms numbered as in the SMILES, hydrogens last, machine-learned potential, ±0.4 kJ/mol)**

conformer: shape, energy above the lowest (kJ/mol)
- 1: C2-C3-C4-C5 59°; C3-C4-C5-N6 -108°; C3-C4-C10-C11 -174°; S16-C17-C18-C19 18°, 0.00
- 2: C2-C3-C4-C5 -60°; C3-C4-C5-N6 -71°; C3-C4-C10-C11 -177°; S16-C17-C18-C19 21°, 2.51
- 3: C2-C3-C4-C5 -173°; C3-C4-C5-N6 -93°; C3-C4-C10-C11 60°; S16-C17-C18-C19 -57°; hydrogen bond N14-H···O20 2.24 Å, 6.28
- 4: C2-C3-C4-C5 -160°; C3-C4-C5-N6 -64°; C3-C4-C10-C11 177°; S16-C17-C18-C19 25°, 7.04